Computed interaction energies (isolated molecules, molecules kept rigid in the shapes that they have in contact, zero with the same shapes far apart, ±0.4 kJ/mol)

S[C@@H]1C=C1Br and acetone (CC(C)=O), S···C:

distance (Å),energy (kJ/mol)
3.27,-15
3.47,-22
3.67,-23
3.87,-22
4.07,-20
4.37,-16
4.67,-13
5.17,-8
5.67,-5
6.67,-2
7.67,-1
9.67,0

O=C1CCCO1 and acetaldehyde (CC=O), C···C:

distance (Å),energy (kJ/mol)
2.66,-15
2.86,-28
3.06,-30
3.26,-29
3.46,-26
3.76,-20
4.06,-16
4.56,-11
5.06,-7
6.06,-4
7.06,-2
9.06,-1

FCCCBr and acetonitrile (CC#N), Br···C:

distance (Å),energy (kJ/mol)
3.37,-15
3.57,-22
3.77,-24
3.97,-23
4.17,-21
4.47,-17
4.77,-14
5.27,-9
5.77,-6
6.77,-3
7.77,-2
9.77,-1